Vibrations (computed, isolated molecules, harmonic)

CO[C@]1(S(C)(=O)=O)[C@@H](SC)CS[C@]1(C)C#Cc1ncn[nH]1, C12H17N3O3S3

Harmonic vibrations (cm^-1): 13, 27, 28, 44, 62, 83, 113, 136, 142, 155, 161, 171, 182, 197, 210, 223, 231, 240, 244, 252, 275, 283, 316, 321, 341, 366, 372, 409, 428, 457, 479, 506, 530, 543, 564, 577, 579, 621, 692, 727, 737, 753, 756, 778, 830, 890, 907, 929, 968, 976, 979, 979, 985, 991, 1006, 1031, 1057, 1091, 1120, 1137, 1148, 1161, 1170, 1182, 1193, 1198, 1218, 1240, 1257, 1294, 1310, 1311, 1334, 1346, 1358, 1365, 1413, 1424, 1448, 1469, 1471, 1478, 1484, 1491, 1492, 1494, 1499, 1510, 1531, 1576, 2302, 3044, 3049, 3057, 3062, 3063, 3089, 3128, 3140, 3144, 3152, 3152, 3159, 3168, 3191, 3198, 3276, 3667
Zero-point energy: 7.941 eV
Entropy at 298.15 K (vibrations below 60 cm^-1 counted as 60): 653.9 J/(mol K)
Rotational constants (GHz): 0.415, 0.158, 0.149

CO[C@]1(S(C)(=O)=O)C[C@H]2CNCCC[C@H]21, C10H19NO3S

Harmonic vibrations (cm^-1): 60, 70, 91, 102, 142, 170, 175, 197, 209, 230, 248, 278, 296, 311, 316, 350, 355, 382, 416, 471, 489, 518, 550, 559, 606, 711, 716, 765, 802, 817, 836, 890, 928, 950, 967, 969, 986, 1013, 1041, 1050, 1061, 1087, 1095, 1111, 1145, 1164, 1180, 1183, 1190, 1200, 1229, 1241, 1259, 1262, 1279, 1286, 1310, 1341, 1347, 1351, 1355, 1369, 1380, 1394, 1406, 1409, 1453, 1464, 1467, 1482, 1483, 1488, 1494, 1501, 1511, 1512, 1522, 3008, 3023, 3026, 3041, 3043, 3045, 3056, 3064, 3066, 3073, 3079, 3091, 3098, 3122, 3141, 3155, 3169, 3187, 3517
Zero-point energy: 8.000 eV
Entropy at 298.15 K (vibrations below 60 cm^-1 counted as 60): 511.6 J/(mol K)
Rotational constants (GHz): 0.924, 0.414, 0.398

CO[C@]1(S(C)(=O)=O)C[C@H]2CNCCC[C@@H]21, C10H19NO3S

Harmonic vibrations (cm^-1): 45, 55, 85, 115, 143, 160, 173, 184, 203, 224, 250, 262, 305, 308, 320, 352, 368, 399, 409, 441, 494, 520, 537, 566, 602, 716, 757, 769, 801, 828, 875, 893, 936, 951, 963, 969, 978, 1024, 1031, 1064, 1077, 1082, 1109, 1128, 1148, 1163, 1176, 1184, 1192, 1217, 1224, 1235, 1248, 1260, 1274, 1288, 1307, 1327, 1336, 1344, 1358, 1364, 1378, 1385, 1418, 1432, 1455, 1465, 1476, 1485, 1488, 1494, 1506, 1510, 1510, 1514, 1519, 2935, 2948, 3032, 3039, 3044, 3056, 3062, 3064, 3073, 3081, 3082, 3088, 3100, 3124, 3152, 3157, 3170, 3183, 3542
Zero-point energy: 8.002 eV
Entropy at 298.15 K (vibrations below 60 cm^-1 counted as 60): 514.3 J/(mol K)
Rotational constants (GHz): 0.963, 0.367, 0.359

CO[C@]1(S(C)(=O)=O)CC[C@H](P(C)C)C[C@@H](Br)[C@H](C)C1, C13H26BrO3PS

Harmonic vibrations (cm^-1): 32, 38, 48, 62, 73, 105, 125, 144, 146, 159, 160, 174, 192, 205, 210, 214, 215, 229, 242, 256, 261, 274, 294, 314, 329, 355, 362, 368, 384, 413, 429, 460, 480, 508, 536, 558, 562, 634, 679, 685, 728, 746, 775, 798, 815, 827, 868, 878, 895, 908, 917, 951, 962, 966, 971, 980, 1011, 1022, 1062, 1077, 1096, 1118, 1136, 1141, 1168, 1170, 1180, 1186, 1198, 1213, 1227, 1249, 1267, 1289, 1293, 1316, 1318, 1328, 1329, 1339, 1344, 1355, 1377, 1378, 1394, 1402, 1408, 1414, 1455, 1460, 1464, 1468, 1476, 1478, 1480, 1486, 1491, 1500, 1502, 1512, 1517, 1519, 1531, 3014, 3021, 3026, 3030, 3030, 3037, 3040, 3058, 3065, 3070, 3071, 3074, 3088, 3098, 3106, 3111, 3113, 3114, 3116, 3121, 3123, 3126, 3138, 3153, 3172, 3188
Zero-point energy: 10.436 eV
Entropy at 298.15 K (vibrations below 60 cm^-1 counted as 60): 660.0 J/(mol K)
Rotational constants (GHz): 0.353, 0.178, 0.133

CO[C@]1(S(C)(=O)=O)CC[C@@H](P(C)C)C[C@H](Br)[C@H](C)C1, C13H26BrO3PS

Harmonic vibrations (cm^-1): 38, 45, 57, 66, 86, 88, 112, 138, 147, 155, 169, 174, 197, 205, 212, 222, 222, 237, 261, 263, 271, 274, 283, 311, 327, 335, 358, 365, 382, 405, 435, 441, 469, 506, 532, 548, 601, 640, 681, 694, 726, 746, 787, 804, 821, 829, 853, 877, 886, 905, 936, 960, 965, 968, 975, 978, 990, 1024, 1040, 1078, 1109, 1111, 1131, 1149, 1162, 1175, 1186, 1188, 1194, 1206, 1227, 1246, 1273, 1298, 1302, 1316, 1319, 1332, 1342, 1346, 1346, 1355, 1365, 1387, 1404, 1408, 1412, 1417, 1454, 1462, 1466, 1467, 1472, 1479, 1480, 1488, 1489, 1499, 1502, 1506, 1509, 1517, 1526, 3010, 3019, 3020, 3028, 3037, 3049, 3050, 3055, 3062, 3066, 3068, 3073, 3090, 3093, 3108, 3109, 3115, 3115, 3119, 3125, 3126, 3130, 3131, 3151, 3172, 3188
Zero-point energy: 10.441 eV
Entropy at 298.15 K (vibrations below 60 cm^-1 counted as 60): 658.9 J/(mol K)
Rotational constants (GHz): 0.353, 0.189, 0.142

CO[C@]1(S(C)(=O)=O)CCNC[C@H](F)C1, C8H16FNO3S

Harmonic vibrations (cm^-1): 48, 85, 99, 124, 156, 170, 182, 197, 207, 238, 252, 266, 287, 299, 325, 353, 397, 424, 454, 490, 508, 522, 573, 692, 714, 738, 781, 803, 854, 884, 920, 943, 953, 965, 970, 998, 1053, 1067, 1078, 1122, 1154, 1182, 1194, 1196, 1215, 1239, 1270, 1291, 1319, 1336, 1348, 1354, 1362, 1379, 1388, 1403, 1411, 1426, 1455, 1463, 1471, 1483, 1487, 1496, 1505, 1510, 1523, 1535, 3030, 3041, 3048, 3060, 3061, 3064, 3072, 3090, 3102, 3107, 3120, 3147, 3158, 3173, 3192, 3559
Zero-point energy: 6.857 eV
Entropy at 298.15 K (vibrations below 60 cm^-1 counted as 60): 497.4 J/(mol K)
Rotational constants (GHz): 1.031, 0.485, 0.447